Isomers, calculated (gas phase, 298.15 K, from a machine-learned potential, ±1.1 kJ/mol)

C7H9N8O6PS2:

isomer	enthalpy above the lowest of these (kJ/mol)
O=C(O)C[P@](C/C=N\O)NS(=O)(=O)c1nnsc1Oc1nn[nH]n1	0
O=C(O)C[P@](C/C=N/O)NS(=O)(=O)c1nnsc1Oc1nn[nH]n1	9

C9H14O2:

isomer	enthalpy above the lowest of these (kJ/mol)
CC(=O)C/C=C/C=C/CCO	0
CC(=O)C/C=C/C=C\CCO	3
CC(=O)C/C=C\C=C\CCO	3
CC(=O)C/C=C\C=C/CCO	9

C7H6S:

isomer	enthalpy above the lowest of these (kJ/mol)
c1ccc2c(c1)CS2	0
C#Cc1ccc(C)s1	99

C17H19NO:

isomer	enthalpy above the lowest of these (kJ/mol)
C[C@H](Nc1ccccc1)[C@@H]1OCCc2ccccc21	0
C[C@H](Nc1ccccc1)[C@H]1OCCc2ccccc21	2

C4H8FO2P:

isomer	enthalpy above the lowest of these (kJ/mol)
CC(=O)O[P@H]CCF	0
COC(=O)C[P@H]CF	77

C9H17N3S:

isomer	enthalpy above the lowest of these (kJ/mol)
C1C[C@]23NCS[C@H]2CNC[C@H]3CN1	0
C1C[C@]23NCS[C@H]2CNC[C@@H]3CN1	15
C1C[C@]23NCS[C@@H]2CNC[C@@H]3CN1	29
C1C[C@]23NCS[C@@H]2CNC[C@H]3CN1	95

C9H8F3NO:

isomer	enthalpy above the lowest of these (kJ/mol)
C/C(=N\O)c1ccc(C(F)(F)F)cc1	0
C/C(=N/O)c1ccc(C(F)(F)F)cc1	10

C8H17NO2:

isomer	enthalpy above the lowest of these (kJ/mol)
CN(C)[C@H]1CCC[C@@H](CO)O1	0
CN(C)[C@H]1CCC[C@H](CO)O1	8